Bonds broken and formed, calculated (gas phase, 298.15 K, bond dissociation enthalpies in kJ/mol, machine-learned potential, ±2 kJ/mol)

isopropylbenzene, CC(C)c1ccccc1 + chloromethane, CCl → methane, C + CC(C)(Cl)c1ccccc1
Broken: H-C in isopropylbenzene, CC(C)c1ccccc1 363, C-Cl in chloromethane, CCl 350
Formed: H-C in methane, C 438, C-Cl in CC(C)(Cl)c1ccccc1 304
ΔH = 713 - 742 = -29 kJ/mol